Isomers, computed (isolated molecules, 298.15 K)

**C9H20N4O (±0.2 kcal/mol)**

isomer	ΔH relative to the lowest isomer listed (kcal/mol)
NN[C@H]1CCOC[C@@H]2CNCN[C@H]2C1	0.0
NN[C@H]1CCOC[C@H]2CNCN[C@@H]2C1	0.2
NN[C@H]1CCOC[C@@H]2CNCN[C@@H]2C1	0.6
NN[C@H]1CCOC[C@H]2CNCN[C@H]2C1	2.5

**C10H20NOPS (±0.2 kcal/mol)**

isomer	ΔH relative to the lowest isomer listed (kcal/mol)
CP(C)/C=C\[C@H]1CSCCO[C@@H]1CN	0.0
CP(C)/C=C/[C@H]1CSCCO[C@H]1CN	0.8
CP(C)/C=C/[C@H]1CSCCO[C@@H]1CN	0.9
CP(C)/C=C\[C@H]1CSCCO[C@H]1CN	2.4

**C8H9F3 (±0.5 kcal/mol)**

isomer	ΔH relative to the lowest isomer listed (kcal/mol)
C#C[C@H]1CCC[C@@H]1C(F)(F)F	0.0
C=C(/C=C/C(F)(F)F)C1CC1	6.9
FC(F)(F)C=C=CC1CCC1	21.2

**C9H16O (±0.2 kcal/mol)**

isomer	ΔH relative to the lowest isomer listed (kcal/mol)
CC[C@H]1C[C@@H](C2CC2)CO1	0.0
CC[C@H]1C[C@H](C2CC2)CO1	0.2

**C4H9O4P (±0.19 kcal/mol)**

isomer	ΔH relative to the lowest isomer listed (kcal/mol)
CC/C=C\OP(=O)(O)O	0.0
CC/C=C/OP(=O)(O)O	0.4

**C12H20N4S2 (±0.8 kcal/mol)**

isomer	ΔH relative to the lowest isomer listed (kcal/mol)
Nc1cc(S[C@H]2CC[C@H]3SCCCC[C@@H]3N2)n[nH]1	0.0
C1CCN(CCc2nnsn2)[C@H]2CSCC[C@@H]2C1	16.1
CC[C@H]1[C@H](S)CCS[C@H]1/N=N/c1ccc(NC)[nH]1	24.9
C[C@H](c1nncs1)[C@]12CCCS[C@H]1CCNNC2	32.1